Isomers, computed (isolated molecules, 298.15 K, ±0.2 kcal/mol)

C8H11NO5:

{"isomer": "CC(=O)CCC(=O)O/N=C\\OC(C)=O", "relative_enthalpy_kcal_per_mol": 0.0}
{"isomer": "CC(=O)CCC(=O)O/N=C/OC(C)=O", "relative_enthalpy_kcal_per_mol": 1.2}

C5H11NO2S2:

{"isomer": "CSC/N=C/CS(C)(=O)=O", "relative_enthalpy_kcal_per_mol": 0.0}
{"isomer": "CSC/N=C\\CS(C)(=O)=O", "relative_enthalpy_kcal_per_mol": 5.2}

C4H8ClN:

{"isomer": "N/C=C\\CCCl", "relative_enthalpy_kcal_per_mol": 0.0}
{"isomer": "N/C=C/CCCl", "relative_enthalpy_kcal_per_mol": 0.6}

C8H11BrO:

{"isomer": "C=C[C@@H]1CCC(=O)[C@@H](Br)C1", "relative_enthalpy_kcal_per_mol": 0.0}
{"isomer": "C=C[C@@H]1CCC(=O)[C@H](Br)C1", "relative_enthalpy_kcal_per_mol": 1.6}

C10H19NO2:

{"isomer": "CC(C)(C)[C@@H]1CCC[C@H]([N+](=O)[O-])C1", "relative_enthalpy_kcal_per_mol": 0.0}
{"isomer": "CC(C)(C)[C@@H]1CCC[C@@H]([N+](=O)[O-])C1", "relative_enthalpy_kcal_per_mol": 0.6}

C6H7NO5:

{"isomer": "CC(=O)[C@@H]1C[C@@H]([N+](=O)[O-])OC1=O", "relative_enthalpy_kcal_per_mol": 0.0}
{"isomer": "CC(=O)[C@@H]1C[C@H]([N+](=O)[O-])OC1=O", "relative_enthalpy_kcal_per_mol": 0.6}